Conformers of FC(F)(F)[C@H]1CC[C@@H](F)CC1, computed (gas phase, atoms numbered as in the SMILES, hydrogens last, machine-learned potential, ±0.004 eV)

conformer,shape,ΔE (eV)
1,F1-C2-C5-C6 178°; C2 on C5 equatorial; F9 on C8 axial,0.000
2,F1-C2-C5-C6 176°; C2 on C5 axial; F9 on C8 equatorial,0.101
3,F1-C2-C5-C6 174°,0.276